**Bonds broken and formed (calculated, gas phase, 298.15 K, bond dissociation enthalpies in kJ/mol, from a machine-learned potential, ±2 kJ/mol)**

O=[N+]([O-])c1ccno1 + methane, C -> nitromethane, C[N+](=O)[O-] + c1cnoc1: ΔH -21 kJ/mol
  broken: N-C in O=[N+]([O-])c1ccno1 291, C-H in methane, C 438
  formed: N-C in nitromethane, C[N+](=O)[O-] 253, C-H in c1cnoc1 497